# Computed conformers (isolated molecules, atoms numbered as in the SMILES, hydrogens last, from a machine-learned potential, ±0.1 kcal/mol)

## CC(=O)N[C@H]1CCC[C@@]2(O)COC[C@H](C=O)[C@H]12

{"conformer": "1", "shape": "C1-C2-N4-C5 -175°; C2-N4-C5-C6 -67°; C8-C9-O10-H29 145°; C13-C14-C15-O16 160°; N4 on C5 equatorial; O10 on C9 axial; C11 on C9 equatorial; C14 on C17 equatorial; C8 on C9 equatorial; O10 on C9 axial; C15 on C14 axial; C5 on C17 equatorial; hydrogen bond O10-H···O12 2.25 Å", "delta_e_kcal_per_mol": 0.00}
{"conformer": "2", "shape": "C1-C2-N4-C5 -172°; C2-N4-C5-C6 121°; C8-C9-O10-H29 152°; C13-C14-C15-O16 7°; N4 on C5 equatorial; O10 on C9 axial; C11 on C9 equatorial; C14 on C17 equatorial; C8 on C9 equatorial; O10 on C9 axial; C15 on C14 axial; C5 on C17 equatorial; hydrogen bond O10-H···O12 2.26 Å", "delta_e_kcal_per_mol": 1.00}
{"conformer": "3", "shape": "C1-C2-N4-C5 176°; C2-N4-C5-C6 -68°; C8-C9-O10-H29 150°; C13-C14-C15-O16 8°; N4 on C5 equatorial; O10 on C9 axial; C11 on C9 equatorial; C14 on C17 equatorial; C8 on C9 equatorial; O10 on C9 axial; C15 on C14 axial; C5 on C17 equatorial; hydrogen bond O10-H···O12 2.25 Å", "delta_e_kcal_per_mol": 1.47}
{"conformer": "4", "shape": "C1-C2-N4-C5 13°; C2-N4-C5-C6 92°; C8-C9-O10-H29 78°; C13-C14-C15-O16 163°; N4 on C5 equatorial; O10 on C9 axial; C11 on C9 equatorial; C14 on C17 equatorial; C8 on C9 equatorial; O10 on C9 axial; C15 on C14 axial; C5 on C17 equatorial", "delta_e_kcal_per_mol": 4.68}
{"conformer": "5", "shape": "C1-C2-N4-C5 170°; C2-N4-C5-C6 84°; C8-C9-O10-H29 78°; C13-C14-C15-O16 149°; N4 on C5 equatorial; O10 on C9 axial; C11 on C9 equatorial; C14 on C17 equatorial; C8 on C9 equatorial; O10 on C9 axial; C15 on C14 axial; C5 on C17 equatorial", "delta_e_kcal_per_mol": 5.34}

## CC(=O)N[C@H]1CCC[C@H]2C[C@H](CCc3cocc3CN)[C@@H]21

{"conformer": "1", "shape": "C1-C2-N4-C5 -180°; C2-N4-C5-C6 107°; C10-C11-C12-C13 -174°; C11-C12-C13-C14 -175°; C12-C13-C14-C15 5°; N4 on C5 equatorial; C10 on C9 equatorial; C11 on C21 equatorial; hydrogen bond N20-H···O3 2.20 Å", "delta_e_kcal_per_mol": 0.00}
{"conformer": "2", "shape": "C1-C2-N4-C5 173°; C2-N4-C5-C6 149°; C10-C11-C12-C13 92°; C11-C12-C13-C14 72°; C12-C13-C14-C15 35°; N4 on C5 equatorial; C10 on C9 equatorial; C11 on C21 equatorial", "delta_e_kcal_per_mol": 0.27}
{"conformer": "3", "shape": "C1-C2-N4-C5 180°; C2-N4-C5-C6 84°; C10-C11-C12-C13 77°; C11-C12-C13-C14 63°; C12-C13-C14-C15 79°; N4 on C5 equatorial; C10 on C9 equatorial; C11 on C21 equatorial", "delta_e_kcal_per_mol": 1.77}
{"conformer": "4", "shape": "C1-C2-N4-C5 -179°; C2-N4-C5-C6 82°; C10-C11-C12-C13 76°; C11-C12-C13-C14 -175°; C12-C13-C14-C15 -107°; N4 on C5 equatorial; C10 on C9 equatorial; C11 on C21 equatorial", "delta_e_kcal_per_mol": 2.23}
{"conformer": "5", "shape": "C1-C2-N4-C5 179°; C2-N4-C5-C6 98°; C10-C11-C12-C13 -178°; C11-C12-C13-C14 167°; C12-C13-C14-C15 -108°", "delta_e_kcal_per_mol": 3.90}

## CC(=O)N[C@H]1CCC[C@H]2C[C@@H](CCc3cocc3CN)[C@H]21

{"conformer": "1", "shape": "C1-C2-N4-C5 4°; C2-N4-C5-C6 72°; C10-C11-C12-C13 -100°; C11-C12-C13-C14 -66°; C12-C13-C14-C15 107°; hydrogen bond N20-H···O3 2.13 Å", "delta_e_kcal_per_mol": 0.00}
{"conformer": "2", "shape": "C1-C2-N4-C5 177°; C2-N4-C5-C6 80°; C10-C11-C12-C13 179°; C11-C12-C13-C14 166°; C12-C13-C14-C15 89°; N4 on C5 equatorial; C10 on C9 axial; C11 on C21 axial", "delta_e_kcal_per_mol": 1.05}
{"conformer": "3", "shape": "C1-C2-N4-C5 -179°; C2-N4-C5-C6 116°; C10-C11-C12-C13 171°; C11-C12-C13-C14 178°; C12-C13-C14-C15 96°", "delta_e_kcal_per_mol": 1.36}
{"conformer": "4", "shape": "C1-C2-N4-C5 -1°; C2-N4-C5-C6 141°; C10-C11-C12-C13 -70°; C11-C12-C13-C14 -53°; C12-C13-C14-C15 123°", "delta_e_kcal_per_mol": 1.47}
{"conformer": "5", "shape": "C1-C2-N4-C5 -177°; C2-N4-C5-C6 111°; C10-C11-C12-C13 -172°; C11-C12-C13-C14 71°; C12-C13-C14-C15 -103°", "delta_e_kcal_per_mol": 1.90}

## CC(=O)N[C@H]1CCC[C@H]2C[C@@H](CCc3cocc3CN)[C@@H]21

{"conformer": "1", "shape": "C1-C2-N4-C5 179°; C2-N4-C5-C6 81°; C10-C11-C12-C13 -174°; C11-C12-C13-C14 -169°; C12-C13-C14-C15 -75°; N4 on C5 equatorial; C10 on C9 equatorial; C11 on C21 equatorial; hydrogen bond N4-H···N20 2.16 Å", "delta_e_kcal_per_mol": 0.00}
{"conformer": "2", "shape": "C1-C2-N4-C5 -167°; C2-N4-C5-C6 145°; C10-C11-C12-C13 173°; C11-C12-C13-C14 174°; C12-C13-C14-C15 -11°; N4 on C5 equatorial; C10 on C9 equatorial; C11 on C21 equatorial", "delta_e_kcal_per_mol": 1.16}
{"conformer": "3", "shape": "C1-C2-N4-C5 179°; C2-N4-C5-C6 85°; C10-C11-C12-C13 60°; C11-C12-C13-C14 77°; C12-C13-C14-C15 -126°; N4 on C5 equatorial; C10 on C9 equatorial; C11 on C21 equatorial", "delta_e_kcal_per_mol": 2.54}
{"conformer": "4", "shape": "C1-C2-N4-C5 -178°; C2-N4-C5-C6 -66°; C10-C11-C12-C13 177°; C11-C12-C13-C14 52°; C12-C13-C14-C15 -133°; N4 on C5 equatorial; C10 on C9 equatorial; C11 on C21 equatorial", "delta_e_kcal_per_mol": 4.32}
{"conformer": "5", "shape": "C1-C2-N4-C5 179°; C2-N4-C5-C6 -66°; C10-C11-C12-C13 -77°; C11-C12-C13-C14 58°; C12-C13-C14-C15 -116°; N4 on C5 equatorial; C10 on C9 equatorial; C11 on C21 equatorial", "delta_e_kcal_per_mol": 5.22}

## CC(=O)N[C@H]1CCC[C@H]2C[C@]2(CCCc2ncco2)C1

{"conformer": "1", "shape": "C1-C2-N4-C5 -179°; C2-N4-C5-C6 154°; C10-C11-C12-C13 -99°; C11-C12-C13-C14 51°; C12-C13-C14-C15 61°", "delta_e_kcal_per_mol": 0.00}
{"conformer": "2", "shape": "C1-C2-N4-C5 -177°; C2-N4-C5-C6 155°; C10-C11-C12-C13 -97°; C11-C12-C13-C14 52°; C12-C13-C14-C15 62°", "delta_e_kcal_per_mol": 0.03}
{"conformer": "3", "shape": "C1-C2-N4-C5 -173°; C2-N4-C5-C6 143°; C10-C11-C12-C13 -60°; C11-C12-C13-C14 -54°; C12-C13-C14-C15 -67°", "delta_e_kcal_per_mol": 0.10}
{"conformer": "4", "shape": "C1-C2-N4-C5 175°; C2-N4-C5-C6 77°; C10-C11-C12-C13 -93°; C11-C12-C13-C14 65°; C12-C13-C14-C15 -78°", "delta_e_kcal_per_mol": 0.89}
{"conformer": "5", "shape": "C1-C2-N4-C5 175°; C2-N4-C5-C6 153°; C10-C11-C12-C13 -80°; C11-C12-C13-C14 -178°; C12-C13-C14-C15 179°", "delta_e_kcal_per_mol": 1.24}

## CC(=O)N[C@H]1CCC[C@H]2C[C@@]2(CCCc2ncco2)C1

{"conformer": "1", "shape": "C1-C2-N4-C5 -178°; C2-N4-C5-C6 80°; C10-C11-C12-C13 92°; C11-C12-C13-C14 -52°; C12-C13-C14-C15 -63°", "delta_e_kcal_per_mol": 0.00}
{"conformer": "2", "shape": "C1-C2-N4-C5 178°; C2-N4-C5-C6 159°; C10-C11-C12-C13 91°; C11-C12-C13-C14 -55°; C12-C13-C14-C15 -175°", "delta_e_kcal_per_mol": 0.09}
{"conformer": "3", "shape": "C1-C2-N4-C5 179°; C2-N4-C5-C6 155°; C10-C11-C12-C13 -154°; C11-C12-C13-C14 171°; C12-C13-C14-C15 60°", "delta_e_kcal_per_mol": 0.41}
{"conformer": "4", "shape": "C1-C2-N4-C5 -177°; C2-N4-C5-C6 85°; C10-C11-C12-C13 -150°; C11-C12-C13-C14 168°; C12-C13-C14-C15 -61°", "delta_e_kcal_per_mol": 1.06}
{"conformer": "5", "shape": "C1-C2-N4-C5 177°; C2-N4-C5-C6 158°; C10-C11-C12-C13 -63°; C11-C12-C13-C14 -80°; C12-C13-C14-C15 169°", "delta_e_kcal_per_mol": 1.25}